Computed enthalpies of isomers of C10H12O2 (gas phase, 298.15 K, machine-learned potential, ±2 kJ/mol)

isomer,ΔH relative to the lowest isomer listed (kJ/mol)
COC/C=C/C=C/c1ccco1,52.4
OCC/C=C/C=C/c1ccco1,4.3
O=C(O)/C=C/C=C/C=C/C1CC1,0.0